## Computed reaction enthalpies from bond strengths (isolated molecules, 298.15 K, bond dissociation enthalpies in kJ/mol, ±3 kJ/mol)

CCc1cccc(CCS(C)(=O)=O)c1 + hydrogen fluoride, F → CCc1cccc(F)c1 + CCS(C)(=O)=O: ΔH 50 kJ/mol
  broken: C-C in CCc1cccc(CCS(C)(=O)=O)c1 433, F-H in hydrogen fluoride, F 570
  formed: C-F in CCc1cccc(F)c1 530, C-H in CCS(C)(=O)=O 423